**Calculated isomers (gas phase, 298.15 K)**

C5H10N2OSi (±1.7 kJ/mol)

isomer	ΔH relative to the lowest isomer listed (kJ/mol)
N#C[C@@](N)([SiH3])C[C@@H]1CO1	194.1
C[Si](C)(C)c1cnon1	119.0
N#CCCC(=N)OC[SiH3]	102.3
C[Si](C)(C)c1ncon1	16.6
CC(=O)NC[C@@H]([SiH3])C#N	5.5
CC(=O)N/C=C\C=N\[SiH3]	0.0

C11H14O (±0.9 kJ/mol)

isomer	ΔH relative to the lowest isomer listed (kJ/mol)
O[C@@H]1CC[C@@H](c2ccccc2)C1	2.2
O[C@@H]1CC[C@H](c2ccccc2)C1	0.0

C3H5NO2 (±0.7 kJ/mol)

isomer	ΔH relative to the lowest isomer listed (kJ/mol)
C/N=C\C(=O)O	23.3
C/N=C/C(=O)O	0.0